## Computed geometry (isolated molecules, Å, at the energy minimum)

### CS[C@H]1CCC=C[C@H]1C(C)(C)C, C11H20S

32
CS[C@H]1CCC=C[C@H]1C(C)(C)C C11H20S
H 1.15 0.83 -3.63
H -2.33 -1.32 0.87
S -0.03 -0.51 -1.97
C 1.05 -1.99 1.08
H 0.45 -0.56 3.29
C -0.50 2.54 -1.19
H 1.76 0.00 -0.50
H -1.30 -2.05 -0.36
C 0.87 1.91 -0.95
H 1.52 2.07 -1.80
H -1.29 -0.39 3.04
C 0.76 0.42 -0.61
C -0.20 -1.15 1.30
H -2.43 2.63 -0.10
H 0.69 0.76 1.44
H -1.52 -2.84 1.20
H -0.87 2.26 -2.18
H -0.41 3.63 -1.19
H 1.22 -2.19 0.02
H 0.95 -2.95 1.59
C 1.19 -0.20 -3.27
H 2.19 -0.43 -2.91
C -1.41 -1.87 0.71
C -0.42 -1.01 2.81
H 0.95 -0.87 -4.09
H -0.58 -1.99 3.26
C -1.48 2.10 -0.15
C 0.01 0.28 0.72
H 1.94 -1.49 1.49
H 1.35 2.40 -0.09
C -1.26 1.10 0.71
H -2.01 0.87 1.44

Rotational constants (GHz): 1.108, 0.698, 0.533

### COc1ccc([C@H]2CC[C@H](OC)C2)cc1, C13H18O2

33
COc1ccc([C@H]2CC[C@H](OC)C2)cc1 C13H18O2
C -1.42 -1.33 2.83
C 0.04 0.16 -0.95
H -1.23 1.54 1.05
H -0.71 2.37 -3.33
H -0.73 -3.35 4.46
H -2.28 -3.71 3.67
H 3.72 1.44 -1.69
C -0.21 1.48 -2.95
H 0.53 -0.66 -1.47
H -2.25 -3.17 5.36
H 0.15 -2.37 0.02
O -1.92 -1.71 4.04
H -1.68 -0.01 -2.30
C -0.47 -0.35 0.37
H 1.36 2.90 -2.34
H 3.54 2.67 -2.96
C -1.02 0.75 -1.89
H 0.00 0.83 -3.80
C -0.33 -1.69 0.71
C 1.03 1.32 -0.86
C -1.78 -3.07 4.39
H 0.62 2.11 -0.23
H -1.65 1.45 -1.32
C -1.57 0.02 2.50
C 1.15 1.83 -2.30
C 3.45 1.61 -2.74
H -2.06 0.67 3.21
H -0.66 -3.24 2.16
H 4.14 1.05 -3.37
H 2.00 1.03 -0.44
C -1.11 0.49 1.29
C -0.80 -2.19 1.93
O 2.15 1.14 -3.03

Rotational constants (GHz): 1.775, 0.233, 0.225